A relaxed molecule, calculated positions (bohr). Atoms in no particular order

{"atoms": ["H", "C", "C", "O", "H", "O", "C", "O", "C", "H", "C", "H", "H", "H", "C", "C", "H", "C", "C", "C", "H", "C", "H", "H", "C"],
 "positions": [[-1.134, -1.947, -3.661], [-2.502, -0.638, 2.461], [0.673, 0.968, -1.476], [-1.33, -3.513, 7.441], [-3.894, -3.36, -0.206], [3.995, 3.669, -2.995], [-0.802, 1.332, 2.831], [-3.641, -6.076, 4.983], [2.318, 1.783, -3.522], [-0.663, -5.14, 7.938], [0.767, 2.136, 0.888], [-6.053, -1.994, 3.893], [-4.28, -0.152, 6.07], [-0.702, 2.247, 4.656], [-1.034, -1.017, -1.846], [4.559, 2.565, -7.024], [5.294, 2.505, -8.916], [-3.088, -3.977, 5.656], [2.589, 1.043, -5.975], [5.335, 4.113, -5.139], [1.523, -0.405, -6.921], [-2.599, -1.807, 0.098], [6.75, 5.562, -5.015], [2.076, 3.671, 1.199], [-4.167, -1.568, 4.584]]}

SMILES: O=C(O)Cc1ccc(-c2ccco2)cc1